**Computed isomers of C10H9NO2 (gas phase, 298.15 K, ±0.6 kcal/mol)**

isomer	relative enthalpy (kcal/mol)
CC(=O)n1cc2ccc(O)cc2c1	0.0
c1ccc(OCc2ncco2)cc1	20.5
ONc1cccc2cccc(O)c12	27.1
ONc1c(O)ccc2ccccc12	27.4
O[C@@H](c1ccccc1)c1cnoc1	37.9